# Calculated bond strengths (isolated molecules, 298.15 K, from a machine-learned potential, ±0.019 eV)

## COC=CCC(=O)O

bond  radicals formed                         bond dissociation enthalpy (eV)
C-H   COC=[C]CC(=O)O + hydrogen atom ([H])    4.837
C-H   CO[C]=CCC(=O)O + hydrogen atom ([H])    4.756
O-H   COC=CCC([O])=O + hydrogen atom ([H])    4.734
C-O   COC=CC[C]=O + hydroxyl radical ([OH])   4.728
C-O   methoxy radical (C[O]) + [CH]=CCC(=O)O  4.373
C-H   [CH2]OC=CCC(=O)O + hydrogen atom ([H])  4.245
C-C   [CH]=COC + [CH2]C(=O)O                  4.230
C-H   COC=C[CH]C(=O)O + hydrogen atom ([H])   3.450
C-C   [CH2]C=COC + O=[C]O                     3.357
C-O   methyl radical ([CH3]) + [O]C=CCC(=O)O  2.636

## COC=CCN

bond  radicals formed                     bond dissociation enthalpy (eV)
C-H   COC=[C]CN + hydrogen atom ([H])     4.788
C-H   CO[C]=CCN + hydrogen atom ([H])     4.762
N-H   COC=CC[NH] + hydrogen atom ([H])    4.370
C-O   methoxy radical (C[O]) + [CH]=CCN   4.368
C-H   [CH2]OC=CCN + hydrogen atom ([H])   4.264
C-C   [CH]=COC + [CH2]N                   4.093
C-H   COC=C[CH]N + hydrogen atom ([H])    3.471
C-N   [CH2]C=COC + amino radical ([NH2])  3.064
C-O   methyl radical ([CH3]) + NCC=C[O]   2.659

## COC=CCOC

bond  radicals formed                      bond dissociation enthalpy (eV)
C-H   COC=[C]COC + hydrogen atom ([H])     4.805
C-H   CO[C]=CCOC + hydrogen atom ([H])     4.767
C-O   methoxy radical (C[O]) + [CH]=CCOC   4.389
C-H   [CH2]OC=CCOC + hydrogen atom ([H])   4.272
C-C   [CH]=COC + [CH2]OC                   4.264
C-H   [CH2]OCC=COC + hydrogen atom ([H])   4.163
C-O   COC=CC[O] + methyl radical ([CH3])   3.642
C-H   CO[CH]C=COC + hydrogen atom ([H])    3.596
C-O   [CH2]C=COC + methoxy radical (C[O])  3.057
C-O   methyl radical ([CH3]) + COCC=C[O]   2.713

## COC=CN

bond  radicals formed                   bond dissociation enthalpy (eV)
C-H   CO[C]=CN + hydrogen atom ([H])    4.799
C-H   COC=[C]N + hydrogen atom ([H])    4.573
C-N   [CH]=COC + amino radical ([NH2])  4.338
C-O   methoxy radical (C[O]) + [CH]=CN  4.291
C-H   [CH2]OC=CN + hydrogen atom ([H])  4.171
N-H   COC=C[NH] + hydrogen atom ([H])   3.618
C-O   methyl radical ([CH3]) + NC=C[O]  2.028